Conformers (calculated, isolated molecules, atoms numbered as in the SMILES, hydrogens last, machine-learned potential, ±0.4 kJ/mol)

C#C[C@@H]1CCC[C@H]2CCCCC[C@@H]2CC1

conformer: shape | energy above the lowest (kJ/mol)
1: differs in other angles | 0.00
2: differs in other angles | 0.31
3: differs in other angles | 3.73
4: differs in other angles | 7.61
5: differs in other angles | 32.55

C#C[C@@H]1CCC[C@@H]2CCN(C#C)[C@@H]21

1: C2 on C3 axial; C8 on C7 axial; N10 on C13 equatorial | 0.00
2: C2 on C3 equatorial; C8 on C7 equatorial; N10 on C13 axial | 4.15
3: differs in other angles | 13.96
4: differs in other angles | 21.20

C#C[C@@H]1CCC[C@H]2CCN(C#C)[C@@H]21

1: C2 on C3 axial; C8 on C7 equatorial; N10 on C13 equatorial | 0.00
2: differs in other angles | 27.42

C#C[C@@H]1CCC[C@@H]2CCN[C@@H]21

1: C2 on C3 equatorial; C8 on C7 equatorial; N10 on C11 axial | 0.00
2: C2 on C3 equatorial; C8 on C7 equatorial; N10 on C11 axial | 10.17
3: differs in other angles | 12.18
4: differs in other angles | 23.05